**Bond dissociation enthalpies of O=S(=O)(OCc1ccncc1)c1ccccc1, calculated (gas phase, 298.15 K, machine-learned potential, ±0.6 kcal/mol)**

bond	radicals formed	bond dissociation enthalpy (kcal/mol)
O-S	O=[S](=O)c1ccccc1 + [O]Cc1ccncc1	81.3
C-O	[O]S(=O)(=O)c1ccccc1 + [CH2]c1ccncc1	77.4
C-C	[CH2]OS(=O)(=O)c1ccccc1 + [c]1ccncc1	103.6
C-S	O=[S](=O)OCc1ccncc1 + phenyl radical, [c]1ccccc1	90.3
C-H	O=S(=O)(O[CH]c1ccncc1)c1ccccc1 + hydrogen atom, [H]	88.4
C-H	O=S(=O)(OCc1[c]cncc1)c1ccccc1 + hydrogen atom, [H]	114.0
C-H	O=S(=O)(OCc1c[c]ncc1)c1ccccc1 + hydrogen atom, [H]	107.8
C-H	O=S(=O)(OCc1ccncc1)c1[c]cccc1 + hydrogen atom, [H]	114.8
C-H	O=S(=O)(OCc1ccncc1)c1c[c]ccc1 + hydrogen atom, [H]	113.3
C-H	O=S(=O)(OCc1ccncc1)c1cc[c]cc1 + hydrogen atom, [H]	113.2